Distorted molecules, calculated positions (Å) and forces (eV/Å, ±0.009). Atoms in the order of the SMILES, hydrogens last

**C/C(=C/c1ccncc1)C1CCC1**

Energy above the relaxed shape: 10.755 eV

28
positions, forces
C -1.352 -2.042 -1.129 1.200 -2.343 -2.589
C -0.769 -0.931 -0.408 4.023 -0.303 0.154
C -1.386 -0.461 0.616 0.898 4.514 3.000
C -1.001 0.756 1.473 2.815 0.561 -11.436
C -1.455 0.975 2.640 -3.745 -4.864 6.642
C -0.942 1.831 3.472 1.273 6.815 6.773
N -0.053 2.963 3.045 -5.265 -4.320 12.934
C 0.076 2.832 1.896 6.187 4.068 -17.553
C -0.208 2.118 0.651 -6.596 -3.314 17.815
C 0.657 -0.519 -0.615 0.832 -3.662 -7.035
C 1.736 -1.776 -1.136 -1.642 5.202 -1.903
C 2.315 -0.723 -2.316 -2.684 2.815 8.560
C 0.987 0.152 -2.220 2.101 2.431 4.829
H -1.245 -1.836 -2.210 0.574 -0.443 0.094
H -0.897 -3.111 -0.929 -0.801 2.241 -0.252
H -2.407 -2.087 -1.114 -1.230 -0.134 0.982
H -2.353 -0.710 0.638 -3.789 -1.111 1.080
H -1.969 0.098 3.320 0.641 1.814 -2.275
H -1.359 1.894 4.725 1.580 -0.211 -4.103
H 0.771 3.665 1.501 -0.499 -0.302 0.402
H -0.003 1.882 -0.193 3.195 -1.660 -10.250
H 1.240 0.061 -0.029 0.849 1.743 2.586
H 2.289 -2.219 -0.371 1.252 -0.572 0.828
H 1.224 -2.409 -1.764 -1.443 -2.029 -0.580
H 3.058 -0.161 -1.711 0.184 -0.224 -1.346
H 2.531 -1.077 -3.191 1.743 -2.040 -4.795
H 0.213 -0.114 -2.817 -2.129 -0.909 -2.069
H 0.983 1.440 -2.144 0.474 -3.762 -0.491

Bond to hydrogen, length, relaxed length, force on H away from its neighbour:
C1–H14 1.106 1.092 -0.119
C1–H15 1.179 1.090 -2.384
C1–H16 1.056 1.088 1.248
C3–H17 0.999 1.086 3.969
C5–H18 1.223 1.081 -2.835
C6–H19 1.322 1.082 -4.397
C8–H20 1.155 1.082 -0.656
C9–H21 0.900 1.080 10.775
C10–H22 1.010 1.090 2.992
C11–H23 1.043 1.088 1.514
C11–H24 1.028 1.088 2.322
C12–H25 1.111 1.089 -0.723
C12–H26 0.968 1.087 5.468
C13–H27 1.013 1.090 3.085
C13–H28 1.290 1.089 -3.786

**C[S@@](=O)COC(=O)Cc1ccc([N+](=O)[O-])cc1**

Energy above the relaxed shape: 0.494 eV

28
positions, forces
C -1.203 -4.593 -1.265 -0.637 0.828 2.015
S 0.457 -4.007 -1.133 1.050 1.385 -0.656
O 0.494 -2.695 -1.877 -0.047 -0.838 0.292
C 0.448 -3.486 0.626 -3.660 -1.956 -0.371
O -0.472 -2.419 0.737 1.280 0.822 0.011
C 0.178 -1.167 0.594 -2.317 -1.695 -0.184
O 1.333 -1.031 0.715 1.850 0.339 0.268
C -0.853 -0.161 0.254 -1.189 0.172 0.191
C -0.336 1.217 0.297 1.608 1.098 -2.693
C 0.648 1.608 -0.699 -0.743 -1.727 0.845
C 1.158 2.871 -0.711 -0.083 0.945 0.950
C 0.679 3.781 0.250 -0.150 0.106 -0.421
N 1.199 5.158 0.234 -0.279 1.092 0.655
O 0.731 5.971 1.065 0.612 -1.195 -1.055
O 2.049 5.448 -0.605 -0.389 -0.240 0.427
C -0.330 3.460 1.143 1.136 1.473 -0.224
C -0.818 2.192 1.129 -0.899 -1.448 0.981
H -1.289 -5.492 -0.653 -0.112 -0.024 -0.161
H -1.875 -3.792 -0.874 0.419 -0.647 -0.406
H -1.381 -4.787 -2.284 -0.216 -0.265 -1.166
H -0.018 -4.354 1.159 0.710 0.747 -0.131
H 1.410 -3.269 0.929 1.882 0.543 0.596
H -1.263 -0.426 -0.731 0.348 0.055 0.078
H -1.718 -0.236 0.921 0.246 -0.294 0.107
H 1.036 0.841 -1.392 -0.317 0.520 0.420
H 1.948 3.189 -1.354 0.198 0.043 -0.434
H -0.648 4.203 1.852 -0.173 0.070 0.017
H -1.566 1.903 1.854 -0.128 0.095 0.047

Bond to hydrogen, length, relaxed length, force on H away from its neighbour:
C1–H18 1.091 1.089 -0.062
C1–H19 1.116 1.088 -0.859
C1–H20 1.052 1.086 1.214
C4–H21 1.120 1.086 -0.937
C4–H22 1.032 1.087 2.044
C8–H23 1.099 1.091 -0.213
C8–H24 1.095 1.089 -0.109
C10–H25 1.104 1.082 -0.736
C11–H26 1.067 1.079 0.421
C16–H27 1.075 1.079 0.111
C17–H28 1.081 1.082 0.095